# Effects of one substituent (computed, gas phase, 298.15 K, from a machine-learned potential, ±0.6 kcal/mol)

## Bond dissociation enthalpy

substituent             molecule                      product                                bond dissociation enthalpy (kcal/mol)
cyclopropyl             O=C(CC1CC1)NCC(F)(F)F         O=C(CC1CC1)N[CH]C(F)(F)F + [H]         94.3
dimethylamino           CN(C)CC(=O)NCC(F)(F)F         CN(C)CC(=O)N[CH]C(F)(F)F + [H]         94.5
vinyl                   C=CCC(=O)NCC(F)(F)F           C=CCC(=O)N[CH]C(F)(F)F + [H]           94.5
methylperoxy            COOCC(=O)NCC(F)(F)F           COOCC(=O)N[CH]C(F)(F)F + [H]           94.8
tert-butyl              CC(C)(C)CC(=O)NCC(F)(F)F      CC(C)(C)CC(=O)N[CH]C(F)(F)F + [H]      94.8
chloro                  O=C(CCl)NCC(F)(F)F            O=C(CCl)N[CH]C(F)(F)F + [H]            95.2
ethyl                   CCCC(=O)NCC(F)(F)F            CCCC(=O)N[CH]C(F)(F)F + [H]            95.6
dimethoxyphosphoryloxy  COP(=O)(OC)OCC(=O)NCC(F)(F)F  COP(=O)(OC)OCC(=O)N[CH]C(F)(F)F + [H]  96.2

## Hydrolysis of the C(=O)-N bond with O

substituent      molecule                product                     reaction enthalpy (kcal/mol)
H                NCC(=O)NCO              NCC(=O)O + NCO              7.3
tert-butyl       CC(C)(C)C(N)C(=O)NCO    CC(C)(C)C(N)C(=O)O + NCO    7.6
trifluoromethyl  NC(C(=O)NCO)C(F)(F)F    NC(C(=O)O)C(F)(F)F + NCO    8.1
hydroxymethyl    NC(CO)C(=O)NCO          NC(CO)C(=O)O + NCO          8.1
phenyl           NC(C(=O)NCO)c1ccccc1    NC(C(=O)O)c1ccccc1 + NCO    8.6
carboxy          NC(C(=O)O)C(=O)NCO      NC(C(=O)O)C(=O)O + NCO      9.3
hydroxy          NC(O)C(=O)NCO           NC(O)C(=O)O + NCO           9.7
methylsulfonyl   CS(=O)(=O)C(N)C(=O)NCO  CS(=O)(=O)C(N)C(=O)O + NCO  10.1

## Proton affinity

substituent     molecule                 product                      proton affinity (kcal/mol)
methylsulfonyl  C=Cc1cnc(S(C)(=O)=O)cn1  C=Cc1cnc(S(C)(=O)=O)c[nH+]1  207.4
carboxy         C=Cc1cnc(C(=O)O)cn1      C=Cc1cnc(C(=O)O)c[nH+]1      208.2
chloro          C=Cc1cnc(Cl)cn1          C=Cc1cnc(Cl)c[nH+]1          208.7
bromo           C=Cc1cnc(Br)cn1          C=Cc1cnc(Br)c[nH+]1          209.2
carbamoyl       C=Cc1cnc(C(N)=O)cn1      C=Cc1cnc(C(N)=O)c[nH+]1      212.5
methoxy         C=Cc1cnc(OC)cn1          C=Cc1cnc(OC)c[nH+]1          217.2
phenyl          C=Cc1cnc(-c2ccccc2)cn1   C=Cc1cnc(-c2ccccc2)c[nH+]1   218.9
dimethylamino   C=Cc1cnc(N(C)C)cn1       C=Cc1cnc(N(C)C)c[nH+]1       225.3